Calculated conformers (isolated molecules, atoms numbered as in the SMILES, hydrogens last, from a machine-learned potential, ±0.1 kcal/mol):

CP(C)/C=C\C=C/C(F)F:

conformer	shape	ΔE (kcal/mol)
1	C1-P2-C4-C5 129°; C4-C5-C6-C7 -180°; C6-C7-C8-F9 120°	0.00
2	C1-P2-C4-C5 -122°; C4-C5-C6-C7 178°; C6-C7-C8-F9 124°	0.03
3	C1-P2-C4-C5 -123°; C4-C5-C6-C7 63°; C6-C7-C8-F9 125°	3.47

CP(C)/C=C\C=C\C(F)F:

conformer	shape	ΔE (kcal/mol)
1	C1-P2-C4-C5 -129°; C4-C5-C6-C7 179°; C6-C7-C8-F9 -122°	0.00
2	C1-P2-C4-C5 -177°; C4-C5-C6-C7 -175°; C6-C7-C8-F9 -11°	1.50
3	C1-P2-C4-C5 161°; C4-C5-C6-C7 27°; C6-C7-C8-F9 -125°	3.93
4	C1-P2-C4-C5 -153°; C4-C5-C6-C7 -37°; C6-C7-C8-F9 127°	4.32
5	C1-P2-C4-C5 -53°; C4-C5-C6-C7 180°; C6-C7-C8-F9 121°	5.20